## Conformers (computed, gas phase, atoms numbered as in the SMILES, hydrogens last, ±0.4 kJ/mol)

### C=CCCC(OC)(OC)[S@@](C)=O

| conformer | shape | energy above the lowest (kJ/mol) |
| --- | --- | --- |
| 1 | C1-C2-C3-C4 116°; C2-C3-C4-C5 -180°; C3-C4-C5-O6 62°; C4-C5-O6-C7 -178°; C4-C5-O8-C9 -58° | 0.0 |
| 2 | C1-C2-C3-C4 120°; C2-C3-C4-C5 180°; C3-C4-C5-O6 -50°; C4-C5-O6-C7 -55°; C4-C5-O8-C9 -165° | 0.1 |
| 3 | C1-C2-C3-C4 117°; C2-C3-C4-C5 177°; C3-C4-C5-O6 -68°; C4-C5-O6-C7 167°; C4-C5-O8-C9 62° | 2.2 |
| 4 | C1-C2-C3-C4 2°; C2-C3-C4-C5 180°; C3-C4-C5-O6 175°; C4-C5-O6-C7 57°; C4-C5-O8-C9 179° | 4.9 |
| 5 | C1-C2-C3-C4 119°; C2-C3-C4-C5 -179°; C3-C4-C5-O6 -64°; C4-C5-O6-C7 113°; C4-C5-O8-C9 46° | 4.9 |

### C=CCCC(OC)(OC)[Si](C)(C)C

| conformer | shape | energy above the lowest (kJ/mol) |
| --- | --- | --- |
| 1 | C1-C2-C3-C4 -120°; C2-C3-C4-C5 -69°; C3-C4-C5-O6 72°; C4-C5-O6-C7 177°; C4-C5-O8-C9 -54° | 0.0 |
| 2 | C1-C2-C3-C4 141°; C2-C3-C4-C5 -65°; C3-C4-C5-O6 70°; C4-C5-O6-C7 -180°; C4-C5-O8-C9 -55° | 0.5 |
| 3 | C1-C2-C3-C4 121°; C2-C3-C4-C5 177°; C3-C4-C5-O6 -161°; C4-C5-O6-C7 180°; C4-C5-O8-C9 -62° | 0.6 |
| 4 | C1-C2-C3-C4 115°; C2-C3-C4-C5 176°; C3-C4-C5-O6 -92°; C4-C5-O6-C7 55°; C4-C5-O8-C9 177° | 1.1 |

### CC#CC(C)(OC)OC

| conformer | shape | energy above the lowest (kJ/mol) |
| --- | --- | --- |
| 1 | C3-C4-O6-C7 57°; C3-C4-O8-C9 178° | 0.0 |
| 2 | C3-C4-O6-C7 60°; C3-C4-O8-C9 53° | 3.2 |
| 3 | C3-C4-O6-C7 65°; C3-C4-O8-C9 -19° | 7.8 |
| 4 | C3-C4-O6-C7 -60°; C3-C4-O8-C9 179° | 16.3 |
| 5 | C3-C4-O6-C7 -58°; C3-C4-O8-C9 58° | 20.5 |

### CC#CC(CC(C)=O)(OC)OC

| conformer | shape | energy above the lowest (kJ/mol) |
| --- | --- | --- |
| 1 | C3-C4-C5-C6 164°; C4-C5-C6-C7 64°; C3-C4-O9-C10 -61°; C3-C4-O11-C12 -57° | 0.0 |
| 2 | C3-C4-C5-C6 66°; C4-C5-C6-C7 -93°; C3-C4-O9-C10 -57°; C3-C4-O11-C12 -180° | 1.2 |
| 3 | C3-C4-C5-C6 -45°; C4-C5-C6-C7 -57°; C3-C4-O9-C10 -178°; C3-C4-O11-C12 -56° | 1.2 |
| 4 | C3-C4-C5-C6 55°; C4-C5-C6-C7 87°; C3-C4-O9-C10 47°; C3-C4-O11-C12 58° | 3.9 |
| 5 | C3-C4-C5-C6 -76°; C4-C5-C6-C7 53°; C3-C4-O9-C10 -56°; C3-C4-O11-C12 178° | 5.7 |

### CC#CC(CC)(OC)OC

| conformer | shape | energy above the lowest (kJ/mol) |
| --- | --- | --- |
| 1 | C3-C4-C5-C6 63°; C3-C4-O7-C8 -179°; C3-C4-O9-C10 -56° | 0.0 |
| 2 | C3-C4-C5-C6 -176°; C3-C4-O7-C8 59°; C3-C4-O9-C10 61° | 4.4 |
| 3 | C3-C4-C5-C6 60°; C3-C4-O7-C8 58°; C3-C4-O9-C10 54° | 4.9 |
| 4 | C3-C4-C5-C6 -179°; C3-C4-O7-C8 -19°; C3-C4-O9-C10 65° | 10.7 |

### CC#CC(CCl)(OC)OC

| conformer | shape | energy above the lowest (kJ/mol) |
| --- | --- | --- |
| 1 | C3-C4-C5-Cl6 -66°; C3-C4-O7-C8 176°; C3-C4-O9-C10 57° | 0.0 |
| 2 | C3-C4-C5-Cl6 62°; C3-C4-O7-C8 -62°; C3-C4-O9-C10 -11° | 5.6 |
| 3 | C3-C4-C5-Cl6 173°; C3-C4-O7-C8 -64°; C3-C4-O9-C10 -62° | 5.6 |
| 4 | C3-C4-C5-Cl6 -57°; C3-C4-O7-C8 -53°; C3-C4-O9-C10 178° | 5.9 |
| 5 | C3-C4-C5-Cl6 -167°; C3-C4-O7-C8 -58°; C3-C4-O9-C10 179° | 10.0 |